**Electron affinities of radicals (computed, isolated molecules, 298.15 K, from a machine-learned potential, ±0.5 kcal/mol)**

radical	anion	electron affinity (kcal/mol)
CCc1cc2cccc([O])c2[nH]1	CCc1cc2cccc([O-])c2[nH]1	47.1
CCC1=Cc2cccc(O)c2[N]1	CCc1cc2cccc(O)c2[n-]1	58.2